Vibrations, calculated (isolated molecules, harmonic)

CC[C@@H]1CC[C@H](C(C)=O)C1, C9H16O

Vibrational wavenumbers, cm⁻¹: 24, 59, 86, 126, 157, 192, 233, 268, 289, 353, 394, 424, 532, 564, 599, 673, 750, 784, 836, 882, 925, 946, 954, 965, 992, 995, 1027, 1052, 1065, 1100, 1147, 1158, 1180, 1201, 1223, 1246, 1274, 1300, 1308, 1321, 1344, 1356, 1372, 1380, 1402, 1407, 1416, 1474, 1486, 1488, 1491, 1498, 1508, 1509, 1514, 1770, 2995, 3021, 3034, 3036, 3043, 3045, 3052, 3060, 3065, 3090, 3101, 3107, 3110, 3114, 3116, 3163
Zero-point energy: 617 kJ/mol
Entropy at 298.15 K (vibrations below 60 cm^-1 counted as 60): 432.2 J/(mol K)
Rotational constants (GHz): 2.671, 0.741, 0.673

CC[C@@H]1CC[C@H](C(F)(F)F)C1, C8H13F3

Vibrational wavenumbers, cm⁻¹: 36, 71, 81, 148, 184, 224, 250, 260, 334, 390, 414, 435, 512, 544, 590, 649, 663, 777, 790, 843, 888, 941, 952, 963, 981, 1001, 1058, 1071, 1088, 1119, 1151, 1169, 1206, 1208, 1237, 1245, 1286, 1298, 1307, 1315, 1331, 1352, 1357, 1374, 1410, 1418, 1426, 1492, 1495, 1500, 1509, 1514, 1515, 2997, 3021, 3037, 3037, 3046, 3062, 3067, 3090, 3102, 3110, 3117, 3121, 3124
Zero-point energy: 534 kJ/mol
Entropy at 298.15 K (vibrations below 60 cm^-1 counted as 60): 430.8 J/(mol K)
Rotational constants (GHz): 2.094, 0.625, 0.553

CC[C@@H]1CC[C@@H](C(N)=O)C1, C8H15NO

Vibrational wavenumbers, cm⁻¹: 11, 29, 100, 117, 132, 188, 250, 258, 282, 363, 398, 430, 533, 583, 611, 644, 766, 777, 796, 844, 884, 940, 961, 965, 980, 1007, 1049, 1064, 1083, 1114, 1131, 1163, 1181, 1226, 1257, 1274, 1284, 1302, 1308, 1324, 1349, 1355, 1372, 1408, 1417, 1434, 1489, 1492, 1496, 1508, 1510, 1514, 1625, 1761, 3012, 3016, 3025, 3035, 3036, 3058, 3060, 3064, 3094, 3101, 3110, 3114, 3119, 3612, 3756
Zero-point energy: 589 kJ/mol
Entropy at 298.15 K (vibrations below 60 cm^-1 counted as 60): 433.0 J/(mol K)
Rotational constants (GHz): 2.302, 0.778, 0.679

CC[C@@H]1CC[C@H](C(N)=O)C1, C8H15NO

Vibrational wavenumbers, cm⁻¹: 7, 32, 81, 106, 146, 188, 239, 267, 284, 363, 392, 433, 536, 591, 599, 658, 758, 777, 787, 846, 888, 944, 962, 965, 984, 1001, 1057, 1063, 1083, 1090, 1148, 1158, 1191, 1236, 1243, 1267, 1292, 1298, 1309, 1329, 1346, 1357, 1372, 1407, 1416, 1434, 1487, 1491, 1496, 1507, 1509, 1514, 1625, 1762, 2992, 3022, 3034, 3041, 3048, 3048, 3061, 3062, 3095, 3106, 3108, 3110, 3116, 3612, 3757
Zero-point energy: 589 kJ/mol
Entropy at 298.15 K (vibrations below 60 cm^-1 counted as 60): 434.6 J/(mol K)
Rotational constants (GHz): 2.659, 0.723, 0.665

CC[C@@H]1CC[C@@H](C)C1, C8H16

Vibrational wavenumbers, cm⁻¹: 12, 115, 160, 200, 251, 263, 312, 396, 419, 423, 553, 566, 782, 799, 843, 878, 917, 931, 955, 977, 996, 1017, 1045, 1064, 1104, 1123, 1168, 1179, 1226, 1228, 1259, 1291, 1300, 1317, 1325, 1345, 1351, 1369, 1384, 1403, 1413, 1416, 1490, 1492, 1497, 1503, 1506, 1508, 1511, 1513, 3000, 3016, 3019, 3023, 3024, 3028, 3033, 3037, 3057, 3081, 3089, 3092, 3100, 3104, 3106, 3113
Zero-point energy: 592 kJ/mol
Entropy at 298.15 K (vibrations below 60 cm^-1 counted as 60): 384.0 J/(mol K)
Rotational constants (GHz): 3.760, 1.234, 1.003